Conformers, calculated (isolated molecules, atoms numbered as in the SMILES, hydrogens last, from a machine-learned potential, ±0.004 eV)

ClCc1cccc(C2CC2)c1

conformer	shape	ΔE (eV)
1	Cl1-C2-C3-C4 -91°; C6-C7-C8-C9 143°	0.000
2	Cl1-C2-C3-C4 90°; C6-C7-C8-C9 36°	0.002
3	Cl1-C2-C3-C4 91°; C6-C7-C8-C9 -56°	0.041

ClCc1cccc(C2CCC2)c1

conformer	shape	ΔE (eV)
1	Cl1-C2-C3-C4 -90°; C6-C7-C8-C9 -128°	0.000
2	Cl1-C2-C3-C4 -90°; C6-C7-C8-C9 -53°	0.002
3	Cl1-C2-C3-C4 -91°; C6-C7-C8-C9 143°	0.003
4	Cl1-C2-C3-C4 91°; C6-C7-C8-C9 -94°	0.062
5	Cl1-C2-C3-C4 -89°; C6-C7-C8-C9 -16°	0.067

BrCCc1cccc(Br)c1

conformer	shape	ΔE (eV)
1	Br1-C2-C3-C4 179°; C2-C3-C4-C5 -89°	0.000
2	Br1-C2-C3-C4 67°; C2-C3-C4-C5 -101°	0.013

18
BrCCc1cccc(Br)c1 conformer 1, 0.000 eV
Br -4.29 0.40 0.25
C -2.37 0.40 0.56
C -1.61 -0.12 -0.65
C -0.13 -0.09 -0.38
C 0.63 1.04 -0.66
C 1.98 1.07 -0.36
C 2.61 -0.02 0.22
C 1.84 -1.15 0.50
Br 2.66 -2.66 1.29
C 0.49 -1.20 0.21
H -2.21 -0.23 1.43
H -2.10 1.42 0.80
H -1.85 0.51 -1.51
H -1.94 -1.13 -0.88
H 0.15 1.90 -1.12
H 2.57 1.95 -0.59
H 3.66 -0.01 0.46
H -0.08 -2.09 0.43

18
BrCCc1cccc(Br)c1 conformer 2, 0.013 eV
Br -2.83 1.30 -0.93
C -1.28 2.20 -0.17
C -0.63 1.38 0.93
C 0.00 0.12 0.43
C -0.64 -1.12 0.56
C -0.05 -2.27 0.05
C 1.18 -2.22 -0.59
C 1.81 -0.99 -0.71
Br 3.49 -0.89 -1.57
C 1.24 0.17 -0.21
H -1.66 3.15 0.21
H -0.61 2.38 -1.00
H -1.38 1.15 1.70
H 0.13 2.01 1.40
H -1.60 -1.17 1.05
H -0.56 -3.22 0.15
H 1.64 -3.11 -0.99
H 1.76 1.12 -0.32